Distorted molecules, calculated positions (Å) and forces (kcal/mol/Å, ±0.2). Atoms in the order of the SMILES, hydrogens last

# C[C@@H](Cc1ccncc1)OC(=O)C[C@H]1CO1

Energy above the relaxed shape: 44.2 kcal/mol

C1: at (0.649, -1.207, 2.165); force (-55.8, -18.8, 18.1)
C2: at (0.274, -0.950, 0.779); force (-49.6, 77.0, -41.2)
C3: at (0.045, 0.649, 0.623); force (12.0, -50.5, -31.2)
C4: at (-1.194, 1.085, 1.214); force (-86.3, 67.5, 73.5)
C5: at (-1.267, 1.925, 2.495); force (-40.7, -100.0, -141.2)
C6: at (-2.475, 2.193, 3.027); force (7.3, 9.9, -16.4)
N7: at (-3.625, 1.864, 2.475); force (-49.1, -12.4, -26.2)
C8: at (-3.679, 1.196, 1.289); force (40.5, 20.3, 35.5)
C9: at (-2.481, 0.848, 0.631); force (22.1, -17.3, 20.8)
O10: at (1.316, -1.298, -0.140); force (1.5, -7.8, 53.7)
C11: at (0.963, -1.534, -1.381); force (42.5, 8.1, -2.3)
O12: at (-0.131, -1.401, -1.804); force (-48.9, -3.2, -22.3)
C13: at (2.217, -1.804, -2.151); force (-54.3, -21.9, -70.6)
C14: at (2.487, -0.621, -3.090); force (85.5, -41.7, 29.9)
C15: at (1.551, 0.206, -3.733); force (-46.7, 38.3, -11.3)
O16: at (2.264, 0.658, -2.560); force (-9.7, 10.2, 14.9)
H17: at (-0.176, -0.893, 2.877); force (23.7, -3.6, -21.4)
H18: at (0.720, -2.252, 2.225); force (9.2, -37.2, 16.7)
H19: at (1.554, -0.770, 2.399); force (41.3, 22.5, 14.5)
H20: at (-0.713, -1.388, 0.442); force (29.7, 1.2, 11.3)
H21: at (0.908, 1.181, 0.935); force (18.5, 8.0, 19.4)
H22: at (0.011, 0.840, -0.434); force (-3.4, -0.7, -15.3)
H23: at (-0.385, 2.059, 2.908); force (89.8, 28.2, 52.5)
H24: at (-2.430, 2.833, 3.863); force (-17.7, 9.4, 28.9)
H25: at (-4.667, 0.946, 0.897); force (9.0, 2.6, 3.2)
H26: at (-2.535, 0.178, -0.212); force (0.0, 4.0, -12.0)
H27: at (2.021, -2.702, -2.816); force (3.6, 20.7, 14.6)
H28: at (2.959, -2.096, -1.482); force (36.9, 4.1, 18.5)
H29: at (3.511, -0.674, -3.513); force (-17.1, -5.3, -0.9)
H30: at (1.889, 0.828, -4.580); force (-16.0, -19.3, 2.5)
H31: at (0.474, 0.019, -3.506); force (22.5, 7.9, -16.5)

Bond to hydrogen, length, relaxed length, force on H away from its neighbour:
C1–H17 1.134 1.089 -31.7
C1–H18 1.049 1.087 38.6
C1–H19 1.032 1.089 49.0
C2–H20 1.131 1.089 -29.7
C3–H21 1.061 1.091 24.8
C3–H22 1.075 1.088 15.0
C5–H23 0.983 1.083 106.5
C6–H24 1.054 1.083 27.9
C8–H25 1.092 1.083 -9.9
C9–H26 1.078 1.081 6.9
C13–H27 1.134 1.089 -25.6
C13–H28 1.041 1.088 37.0
C14–H29 1.109 1.085 -15.2
C15–H30 1.104 1.083 -17.7
C15–H31 1.116 1.081 -26.4

# C=CC/C=C/c1cccc(OC(C)=O)c1

Energy above the relaxed shape: 38.5 kcal/mol

C1: at (-4.925, 0.631, -2.127); force (6.1, 60.6, 0.1)
C2: at (-3.722, 0.165, -2.434); force (-62.8, -81.4, 5.4)
C3: at (-2.498, 0.853, -2.693); force (14.7, 34.2, -17.1)
C4: at (-1.493, 0.465, -1.704); force (-14.9, 42.9, 65.7)
C5: at (-0.325, -0.046, -1.975); force (77.2, -23.8, 72.9)
C6: at (0.855, -0.362, -0.917); force (-117.0, 27.2, -55.8)
C7: at (1.974, -0.829, -1.422); force (93.3, -31.6, -18.3)
C8: at (3.066, -1.153, -0.562); force (17.4, -8.2, -73.1)
C9: at (2.916, -1.016, 0.740); force (-30.3, 17.9, 106.0)
C10: at (1.660, -0.515, 1.308); force (20.8, -38.4, -60.1)
O11: at (1.358, -0.511, 2.652); force (21.6, -5.5, -26.4)
C12: at (2.170, 0.310, 3.280); force (47.8, 85.4, 76.7)
C13: at (1.831, 0.309, 4.770); force (-17.1, 2.4, 7.6)
O14: at (3.004, 1.128, 2.856); force (-45.4, -58.4, -5.3)
C15: at (0.651, -0.259, 0.441); force (-39.0, 17.1, 30.1)
H16: at (-5.018, 1.737, -2.075); force (-4.2, -16.2, 0.9)
H17: at (-5.827, 0.088, -1.932); force (1.1, -12.1, -0.2)
H18: at (-3.724, -0.955, -2.474); force (13.5, 20.4, -1.8)
H19: at (-2.086, 0.533, -3.643); force (-3.9, 7.9, -13.2)
H20: at (-2.693, 1.957, -2.662); force (9.2, -18.5, -4.9)
H21: at (-1.747, 0.827, -0.649); force (11.3, -19.7, -31.0)
H22: at (0.014, -0.309, -2.928); force (1.2, -6.1, -36.4)
H23: at (2.180, -1.035, -2.463); force (-12.3, 7.8, -5.0)
H24: at (4.038, -1.500, -1.022); force (-29.7, 7.5, 16.6)
H25: at (3.664, -1.289, 1.475); force (5.5, 1.4, -5.5)
H26: at (2.003, -0.673, 5.227); force (6.8, 5.1, -3.2)
H27: at (0.725, 0.417, 4.841); force (16.1, 4.1, 0.4)
H28: at (2.333, 1.126, 5.351); force (-8.8, -21.1, -19.5)
H29: at (-0.362, -0.010, 0.825); force (21.7, -1.1, -5.8)

Bond to hydrogen, length, relaxed length, force on H away from its neighbour:
C1–H16 1.111 1.082 -15.7
C1–H17 1.071 1.080 5.2
C2–H18 1.121 1.085 -20.3
C3–H19 1.084 1.092 7.8
C3–H20 1.122 1.093 -19.9
C4–H21 1.144 1.084 -37.3
C5–H22 1.045 1.086 35.1
C7–H23 1.081 1.081 1.0
C8–H24 1.130 1.081 -34.6
C9–H25 1.084 1.080 -0.3
C13–H26 1.097 1.088 -4.8
C13–H27 1.114 1.088 -15.6
C13–H28 1.121 1.084 -29.4
C15–H29 1.112 1.081 -22.0